**Geometry and vibrations, calculated (isolated molecules, Å, at the energy minimum)**

**CC(=O)O/C=C/OCN(C)C, C7H13NO3**

24
CC(=O)O/C=C/OCN(C)C C7H13NO3
C 0.87 4.87 -0.83
C 0.45 3.65 -0.08
O 0.03 3.62 1.04
O 0.61 2.55 -0.85
C 0.26 1.33 -0.28
C 0.41 0.24 -1.04
O 0.13 -1.03 -0.68
C -0.37 -1.21 0.66
N -0.63 -2.57 0.92
C 0.56 -3.40 0.91
C -1.69 -3.12 0.09
H 0.74 5.74 -0.20
H 1.91 4.78 -1.14
H 0.27 4.97 -1.73
H -0.10 1.38 0.73
H 0.78 0.32 -2.05
H -1.29 -0.63 0.75
H 0.38 -0.83 1.35
H 1.32 -2.96 1.55
H 0.98 -3.51 -0.10
H 0.31 -4.38 1.30
H -1.96 -4.11 0.47
H -1.40 -3.22 -0.96
H -2.57 -2.48 0.15

Harmonic vibrations (cm^-1): 23, 36, 53, 79, 94, 126, 168, 211, 224, 236, 249, 368, 370, 393, 412, 462, 528, 600, 644, 683, 791, 869, 927, 941, 944, 1015, 1062, 1071, 1078, 1116, 1125, 1151, 1189, 1231, 1238, 1281, 1316, 1340, 1359, 1368, 1411, 1418, 1446, 1472, 1481, 1488, 1489, 1502, 1514, 1522, 1531, 1718, 1807, 2997, 2999, 3023, 3068, 3079, 3084, 3085, 3124, 3126, 3144, 3184, 3209, 3266
Zero-point energy: 529.7 kJ/mol
Entropy at 298.15 K (vibrations below 60 cm^-1 counted as 60): 477.5 J/(mol K)
Rotational constants (GHz): 3.463, 0.364, 0.354

**CC(C)C[C@@H](CO)C(=O)NCBr, C8H16BrNO2**

28
CC(C)C[C@@H](CO)C(=O)NCBr C8H16BrNO2
C 0.26 3.01 -0.79
C -0.06 1.58 -1.19
C -1.50 1.47 -1.68
C 0.23 0.65 -0.01
C -0.02 -0.84 -0.29
C 0.77 -1.37 -1.48
O 2.14 -1.06 -1.40
C 0.36 -1.62 0.96
O 1.47 -2.09 1.13
N -0.63 -1.74 1.90
C -0.33 -2.20 3.20
Br 0.21 -0.74 4.41
H 1.29 3.10 -0.45
H -0.39 3.34 0.02
H 0.12 3.69 -1.63
H 0.61 1.30 -2.01
H -1.73 0.47 -2.06
H -1.69 2.18 -2.48
H -2.19 1.69 -0.86
H -0.39 0.97 0.84
H 1.27 0.77 0.29
H -1.09 -1.01 -0.48
H 0.40 -0.90 -2.39
H 0.61 -2.45 -1.57
H 2.45 -1.47 -0.58
H -1.47 -1.21 1.77
H -1.20 -2.64 3.68
H 0.51 -2.87 3.17

Harmonic vibrations (cm^-1): 23, 32, 56, 62, 84, 139, 150, 213, 232, 239, 268, 278, 292, 326, 367, 414, 418, 437, 542, 577, 610, 640, 710, 745, 806, 848, 886, 923, 936, 975, 981, 991, 1034, 1061, 1108, 1134, 1156, 1176, 1195, 1205, 1238, 1256, 1261, 1295, 1314, 1351, 1376, 1381, 1404, 1408, 1412, 1424, 1451, 1475, 1482, 1495, 1502, 1512, 1517, 1518, 1542, 1747, 3011, 3014, 3022, 3028, 3038, 3046, 3087, 3095, 3100, 3104, 3109, 3115, 3136, 3218, 3631, 3760
Zero-point energy: 634.9 kJ/mol
Entropy at 298.15 K (vibrations below 60 cm^-1 counted as 60): 509.4 J/(mol K)
Rotational constants (GHz): 0.940, 0.311, 0.265

**C=C[C@@H](CCO)OC(=O)CCF, C8H13FO3**

25
C=C[C@@H](CCO)OC(=O)CCF C8H13FO3
C -1.16 2.94 0.00
C -1.30 1.76 -0.60
C -1.06 0.45 0.09
C -2.25 -0.48 -0.02
C -2.05 -1.78 0.74
O -1.89 -1.45 2.11
O 0.05 -0.23 -0.55
C 1.28 0.12 -0.15
O 1.51 0.91 0.73
C 2.33 -0.61 -0.94
C 3.71 -0.31 -0.40
F 4.64 -1.00 -1.17
H -1.37 3.86 -0.52
H -0.84 3.00 1.04
H -1.60 1.70 -1.64
H -0.79 0.62 1.14
H -2.44 -0.70 -1.07
H -3.12 0.04 0.38
H -1.17 -2.30 0.36
H -2.93 -2.42 0.59
H -1.69 -2.25 2.60
H 2.25 -0.30 -1.98
H 2.13 -1.68 -0.91
H 3.94 0.75 -0.46
H 3.82 -0.64 0.63

Harmonic vibrations (cm^-1): 28, 43, 55, 60, 84, 98, 123, 137, 198, 239, 250, 305, 343, 347, 388, 421, 507, 549, 593, 689, 731, 807, 812, 915, 939, 960, 968, 985, 1013, 1060, 1090, 1099, 1101, 1112, 1117, 1176, 1218, 1229, 1234, 1261, 1296, 1315, 1322, 1332, 1355, 1384, 1411, 1443, 1454, 1468, 1473, 1478, 1528, 1530, 1698, 1788, 3020, 3048, 3063, 3068, 3085, 3102, 3112, 3123, 3146, 3146, 3156, 3243, 3862
Zero-point energy: 542.7 kJ/mol
Entropy at 298.15 K (vibrations below 60 cm^-1 counted as 60): 500.4 J/(mol K)
Rotational constants (GHz): 1.264, 0.458, 0.380

**c1ccc(COc2cc[nH]c2)cc1, C11H11NO**

24
c1ccc(COc2cc[nH]c2)cc1 C11H11NO
C 1.48 1.48 -2.67
C 2.14 0.99 -1.55
C 1.59 -0.05 -0.81
C 0.37 -0.60 -1.19
C -0.22 -1.76 -0.42
O 0.12 -1.77 0.95
C -0.49 -0.82 1.71
C -0.36 -0.78 3.12
C -1.11 0.29 3.55
N -1.67 0.88 2.47
C -1.30 0.22 1.32
C -0.29 -0.10 -2.30
C 0.26 0.93 -3.05
H 1.91 2.30 -3.24
H 3.09 1.42 -1.24
H 2.09 -0.42 0.07
H 0.16 -2.70 -0.81
H -1.31 -1.76 -0.52
H 0.20 -1.47 3.73
H -1.29 0.66 4.55
H -2.26 1.70 2.49
H -1.61 0.56 0.35
H -1.25 -0.52 -2.59
H -0.26 1.31 -3.92

Harmonic vibrations (cm^-1): 32, 41, 54, 170, 191, 268, 307, 362, 404, 409, 463, 511, 620, 623, 629, 645, 662, 680, 709, 746, 752, 817, 844, 863, 896, 922, 971, 991, 1007, 1018, 1044, 1050, 1059, 1082, 1099, 1121, 1168, 1173, 1195, 1231, 1275, 1299, 1311, 1333, 1355, 1405, 1436, 1486, 1489, 1497, 1533, 1534, 1622, 1636, 1655, 3016, 3093, 3164, 3182, 3191, 3200, 3208, 3262, 3280, 3283, 3708
Zero-point energy: 516.1 kJ/mol
Entropy at 298.15 K (vibrations below 60 cm^-1 counted as 60): 431.0 J/(mol K)
Rotational constants (GHz): 1.730, 0.478, 0.454

**CN(C)CCCC#N, C6H12N2**

20
CN(C)CCCC#N C6H12N2
C -1.07 1.57 0.52
N -0.17 0.83 -0.36
C -0.21 1.40 -1.69
C -0.52 -0.58 -0.41
C -0.17 -1.32 0.88
C 1.31 -1.17 1.24
C 2.17 -1.71 0.19
N 2.82 -2.15 -0.66
H -2.12 1.50 0.19
H -1.00 1.20 1.54
H -0.78 2.62 0.52
H -1.21 1.35 -2.15
H 0.50 0.87 -2.33
H 0.09 2.45 -1.65
H -1.59 -0.72 -0.63
H 0.04 -1.03 -1.23
H -0.76 -0.94 1.71
H -0.42 -2.37 0.76
H 1.55 -0.12 1.36
H 1.53 -1.69 2.17

Harmonic vibrations (cm^-1): 38, 51, 147, 164, 244, 262, 308, 346, 366, 408, 430, 494, 588, 759, 837, 879, 927, 1000, 1060, 1068, 1078, 1106, 1125, 1180, 1189, 1242, 1293, 1312, 1329, 1365, 1386, 1424, 1444, 1469, 1474, 1489, 1497, 1503, 1510, 1513, 1519, 2296, 2933, 2939, 2946, 3059, 3071, 3073, 3080, 3084, 3106, 3125, 3127, 3130
Zero-point energy: 465.3 kJ/mol
Entropy at 298.15 K (vibrations below 60 cm^-1 counted as 60): 395.1 J/(mol K)
Rotational constants (GHz): 3.361, 1.226, 1.037

**CC(C)(C)c1ccccc1C[C@@]12COCC[C@@H]1CCS2, C18H26OS**

46
CC(C)(C)c1ccccc1C[C@@]12COCC[C@@H]1CCS2 C18H26OS
C -1.58 0.34 3.82
C -1.10 0.57 2.38
C -1.27 2.08 2.13
C -2.05 -0.24 1.49
C 0.37 0.17 2.19
C 1.08 -0.33 3.30
C 2.43 -0.66 3.25
C 3.13 -0.46 2.07
C 2.46 0.02 0.96
C 1.09 0.32 0.98
C 0.50 0.78 -0.33
C 0.55 -0.24 -1.50
C 0.38 -1.67 -0.97
O 0.15 -2.64 -1.97
C -1.00 -2.34 -2.72
C -0.81 -1.05 -3.49
C -0.53 0.11 -2.55
C -0.00 1.33 -3.30
C 1.43 1.00 -3.73
S 2.12 -0.11 -2.46
H -2.62 0.66 3.89
H -1.00 0.91 4.54
H -1.54 -0.72 4.09
H -0.67 2.64 2.85
H -2.31 2.36 2.26
H -0.96 2.39 1.13
H -1.94 -1.31 1.70
H -3.08 0.04 1.72
H -1.90 -0.09 0.43
H 0.57 -0.48 4.24
H 2.92 -1.04 4.13
H 4.19 -0.69 2.01
H 3.00 0.18 0.04
H 1.02 1.68 -0.64
H -0.54 1.06 -0.20
H -0.46 -1.66 -0.26
H 1.27 -1.98 -0.43
H -1.16 -3.18 -3.39
H -1.87 -2.26 -2.05
H 0.03 -1.19 -4.18
H -1.70 -0.83 -4.09
H -1.45 0.36 -2.02
H -0.62 1.56 -4.17
H -0.01 2.20 -2.65
H 1.45 0.49 -4.69
H 2.05 1.90 -3.81

Harmonic vibrations (cm^-1): 40, 43, 64, 86, 108, 128, 154, 169, 186, 201, 219, 225, 237, 268, 294, 326, 328, 355, 367, 374, 385, 388, 417, 425, 467, 475, 509, 524, 544, 566, 595, 606, 639, 658, 696, 714, 762, 777, 798, 820, 847, 864, 889, 896, 903, 918, 945, 948, 962, 963, 976, 984, 1006, 1014, 1042, 1045, 1053, 1058, 1065, 1078, 1088, 1101, 1110, 1154, 1164, 1171, 1186, 1190, 1207, 1223, 1227, 1241, 1246, 1253, 1278, 1292, 1300, 1304, 1311, 1331, 1346, 1349, 1355, 1363, 1392, 1398, 1401, 1404, 1423, 1432, 1475, 1478, 1479, 1489, 1493, 1495, 1498, 1503, 1509, 1510, 1512, 1521, 1528, 1532, 1617, 1648, 2965, 2998, 3016, 3031, 3032, 3036, 3040, 3050, 3061, 3069, 3094, 3096, 3098, 3101, 3109, 3109, 3116, 3119, 3125, 3134, 3140, 3166, 3176, 3186, 3202, 3230
Zero-point energy: 1067.2 kJ/mol
Entropy at 298.15 K (vibrations below 60 cm^-1 counted as 60): 578.2 J/(mol K)
Rotational constants (GHz): 0.501, 0.227, 0.202